Reaction enthalpies from bond strengths (computed, isolated molecules, 298.15 K, bond dissociation enthalpies in kJ/mol, machine-learned potential, ±3 kJ/mol)

Clc1cc2ccc(Br)cc2o1 + ammonia (N) → NCl + Brc1ccc2ccoc2c1
Broken: Cl-C in Clc1cc2ccc(Br)cc2o1 423.7, N-H in ammonia (N) 448.6
Formed: Cl-N in NCl 256.4, C-H in Brc1ccc2ccoc2c1 501.2
ΔH = 872.3 - 757.6 = 114.7 kJ/mol

Clc1cc2ccc(Cc3ccccc3)cc2o1 + hydrogen sulfide (S) → Sc1cc2ccc(Cc3ccccc3)cc2o1 + hydrogen chloride (Cl)
Broken: C-Cl in Clc1cc2ccc(Cc3ccccc3)cc2o1 423.8, S-H in hydrogen sulfide (S) 380.5
Formed: C-S in Sc1cc2ccc(Cc3ccccc3)cc2o1 395.3, Cl-H in hydrogen chloride (Cl) 431.1
ΔH = 804.3 - 826.4 = -22.1 kJ/mol